# Bond dissociation enthalpies, calculated (gas phase, 298.15 K, from a machine-learned potential, ±1.9 kJ/mol)

## CC#CC(C)CO

| bond | radicals formed | bond dissociation enthalpy (kJ/mol) |
| --- | --- | --- |
| C-C | methyl radical, [CH3] + [C]#CC(C)CO | 524 |
| C-C | [C]#CC + C[CH]CO | 520 |
| C-C | CC#C[CH]CO + methyl radical, [CH3] | 333 |
| C-C | CC#C[CH]C + [CH2]O | 318 |
| C-O | [CH2]C(C)C#CC + hydroxyl radical, [OH] | 405 |
| C-H | [CH2]C#CC(C)CO + hydrogen atom, [H] | 382 |
| C-H | CC#C[C](C)CO + hydrogen atom, [H] | 370 |
| C-H | [CH2]C(C#CC)CO + hydrogen atom, [H] | 429 |
| C-H | CC#CC(C)[CH]O + hydrogen atom, [H] | 400 |
| O-H | CC#CC(C)C[O] + hydrogen atom, [H] | 442 |

## CC#CC(CO)CO

| bond | radicals formed | bond dissociation enthalpy (kJ/mol) |
| --- | --- | --- |
| C-C | methyl radical, [CH3] + [C]#CC(CO)CO | 525 |
| C-C | [C]#CC + OC[CH]CO | 523 |
| C-C | CC#C[CH]CO + [CH2]O | 322 |
| C-O | [CH2]C(C#CC)CO + hydroxyl radical, [OH] | 400 |
| C-H | [CH2]C#CC(CO)CO + hydrogen atom, [H] | 382 |
| C-H | CC#C[C](CO)CO + hydrogen atom, [H] | 372 |
| C-H | CC#CC([CH]O)CO + hydrogen atom, [H] | 401 |
| O-H | CC#CC(C[O])CO + hydrogen atom, [H] | 439 |

## CC#CCC(CO)SC

| bond | radicals formed | bond dissociation enthalpy (kJ/mol) |
| --- | --- | --- |
| C-C | methyl radical, [CH3] + [C]#CCC(CO)SC | 525 |
| C-C | [C]#CC + [CH2]C(CO)SC | 515 |
| C-C | [CH2]C#CC + CS[CH]CO | 302 |
| C-C | CC#CC[CH]SC + [CH2]O | 345 |
| C-O | [CH2]C(CC#CC)SC + hydroxyl radical, [OH] | 399 |
| C-S | CC#CC[CH]CO + C[S] | 311 |
| C-S | CC#CCC([S])CO + methyl radical, [CH3] | 310 |
| C-H | [CH2]C#CCC(CO)SC + hydrogen atom, [H] | 382 |
| C-H | CC#C[CH]C(CO)SC + hydrogen atom, [H] | 365 |
| C-H | CC#CC[C](CO)SC + hydrogen atom, [H] | 396 |
| C-H | CC#CCC([CH]O)SC + hydrogen atom, [H] | 391 |
| O-H | CC#CCC(C[O])SC + hydrogen atom, [H] | 443 |
| C-H | [CH2]SC(CO)CC#CC + hydrogen atom, [H] | 394 |

## CC(=O)C(C)CO

| bond | radicals formed | bond dissociation enthalpy (kJ/mol) |
| --- | --- | --- |
| C-C | methyl radical, [CH3] + CC([C]=O)CO | 356 |
| C-C | acetyl radical, C[C]=O + C[CH]CO | 351 |
| C-C | CC(=O)[CH]CO + methyl radical, [CH3] | 345 |
| C-C | C[CH]C(C)=O + [CH2]O | 330 |
| C-O | [CH2]C(C)C(C)=O + hydroxyl radical, [OH] | 406 |
| C-H | [CH2]C(=O)C(C)CO + hydrogen atom, [H] | 402 |
| C-H | C[C](CO)C(C)=O + hydrogen atom, [H] | 378 |
| C-H | [CH2]C(CO)C(C)=O + hydrogen atom, [H] | 424 |
| C-H | CC(=O)C(C)[CH]O + hydrogen atom, [H] | 395 |
| O-H | CC(=O)C(C)C[O] + hydrogen atom, [H] | 448 |